## Calculated electron affinities of radicals (gas phase, 298.15 K, ±0.02 eV)

radical          anion             electron affinity (eV)
[O]C(=O)OCC1CC1  O=C([O-])OCC1CC1  3.645
C=CCC#CCC[O]     C=CCC#CCC[O-]     2.057
CC(C)C[N]CCN     CC(C)C[N-]CCN     1.046
CC(C)CNCC[NH]    CC(C)CNCC[NH-]    1.015